**Bonds broken and formed (calculated, gas phase, 298.15 K, bond dissociation enthalpies in kJ/mol, ±2 kJ/mol)**

O=[N+]([O-])c1ccncn1 + bromine, BrBr -> hydrogen bromide, Br + O=[N+]([O-])c1cc(Br)ncn1; broken H-C in O=[N+]([O-])c1ccncn1 453, Br-Br in bromine, BrBr 192; formed H-Br in hydrogen bromide, Br 365, C-Br in O=[N+]([O-])c1cc(Br)ncn1 322; ΔH 645 - 687 = -42 kJ/mol

O=[N+]([O-])c1ncccn1 + chloromethane, CCl -> methane, C + O=[N+]([O-])c1nccc(Cl)n1; broken H-C in O=[N+]([O-])c1ncccn1 453, C-Cl in chloromethane, CCl 350; formed H-C in methane, C 438, C-Cl in O=[N+]([O-])c1nccc(Cl)n1 386; ΔH 803 - 824 = -21 kJ/mol